House of single atoms of B and N, B8N8, calculated

Start (Å):
N -2.74 0.06 0.05
B -1.45 -0.04 -0.03
N -0.26 -0.10 -0.10
B 1.13 0.03 0.02
N 2.57 -0.02 -0.00
B 2.80 0.93 0.05
N 2.74 2.29 -0.11
B 2.79 3.50 -0.02
N 2.03 4.55 -0.00
B 0.96 5.45 -0.02
N 0.17 6.39 0.02
B -0.87 5.74 0.04
N -1.79 4.80 -0.06
B -2.57 3.69 0.05
N -2.85 2.54 0.13
B -2.79 1.30 0.07

Relaxed: B8N8
Energy released: 13.1 eV, ±2%

---

House of single atoms of N, N16

Start (Å):
N (-2.67, -0.16, 0.03); N (-1.49, -0.01, 0.04); N (-0.13, -0.03, 0.01); N (1.10, -0.00, 0.03); N (2.52, -0.09, 0.01); N (2.73, 0.92, 0.03); N (2.87, 2.19, 0.02); N (2.68, 3.56, 0.04); N (1.94, 4.48, -0.06); N (1.08, 5.47, 0.03); N (0.12, 6.31, -0.03); N (-0.82, 5.65, -0.05); N (-1.74, 4.67, -0.08); N (-2.66, 3.83, -0.01); N (-2.77, 2.61, 0.02); N (-2.70, 1.35, -0.01)

Relaxed: 2 N6 and 2 N2 (nitrogen)
Energy released: 3283 kJ/mol, ±2%

Relaxed positions (Å):
N -2.55 -1.59 1.57
N -1.60 -1.17 1.21
N -0.94 1.28 -1.22
N 0.05 0.84 -1.38
N 3.24 -0.06 -0.60
N 3.05 1.06 -0.65
N 2.90 2.28 -0.85
N 2.15 2.81 0.27
N 2.11 4.05 0.15
N 1.99 5.17 0.16
N -0.87 6.63 -0.97
N -1.03 5.66 -0.41
N -1.04 4.60 0.25
N -2.37 4.04 0.14
N -2.42 3.04 0.88
N -2.60 2.11 1.49

Heated to 2200 K, 1.5 ps at each temperature: 8 N2 (nitrogen)

---

Pair of linked rings of single atoms of C, H, N and O, C6H6N6O6

Start (Å):
C 2.39 -0.04 -0.07
N 1.88 1.12 -0.04
O 1.10 1.90 0.04
H 0.08 2.24 -0.07
C -1.21 2.03 -0.00
N -2.00 1.10 -0.04
O -2.22 -0.08 0.02
H -2.07 -1.09 -0.08
C -1.18 -2.02 0.08
N -0.08 -2.21 0.00
O 1.20 -1.97 0.02
H 1.99 -1.20 0.04
C 4.76 0.04 -0.01
N 4.47 0.03 1.04
O 3.57 -0.05 1.90
H 2.36 0.12 2.25
C 1.19 -0.13 2.02
N 0.44 0.04 1.12
O 0.09 -0.05 -0.07
H 0.46 -0.08 -1.11
C 1.18 -0.02 -2.16
N 2.39 -0.13 -2.29
O 3.56 0.06 -1.97
H 4.29 -0.14 -1.16

Relaxed: 6 CHNO
Energy released: 1771 kJ/mol, ±2%

---

Spring of single atoms of Li, Li24

Start (Å):
Li (2.02, 1.45, 0.45); Li (0.73, 2.40, 0.76); Li (-0.97, 2.30, 1.00); Li (-2.16, 1.34, 1.37); Li (-2.46, -0.17, 1.74); Li (-1.93, -1.68, 1.98); Li (-0.52, -2.52, 2.35); Li (1.16, -2.18, 2.69); Li (2.18, -1.16, 3.18); Li (2.56, 0.43, 3.28); Li (1.72, 1.84, 3.86); Li (0.20, 2.55, 4.14); Li (-1.31, 2.15, 4.45); Li (-2.37, 1.03, 4.87); Li (-2.35, -0.68, 5.15); Li (-1.41, -1.94, 5.42); Li (-0.11, -2.62, 5.85); Li (1.50, -2.01, 6.17); Li (2.39, -0.60, 6.54); Li (2.38, 0.80, 6.79); Li (1.40, 2.24, 7.02); Li (-0.18, 2.51, 7.43); Li (-1.63, 1.96, 7.85); Li (-2.54, 0.65, 8.18)

Relaxed: Li24
Energy released: 968 kcal/mol, ±2%

Heated to 2200 K, 1.5 ps at each temperature: Li13, Li3, 3 Li2 and 2 Li